Molecules relaxed and distorted: computed positions (Å); atoms in the order of the SMILES, hydrogens last

## COOC(=O)CB(O)O

Relaxed:
| atom | x (Å) | y (Å) | z (Å) |
| --- | --- | --- | --- |
| C1 | -1.612 | -2.549 | -0.182 |
| O2 | -1.835 | -1.146 | -0.136 |
| O3 | -0.580 | -0.515 | -0.450 |
| C4 | 0.167 | -0.289 | 0.695 |
| O5 | -0.139 | -0.696 | 1.774 |
| C6 | 1.350 | 0.541 | 0.318 |
| B7 | 0.970 | 2.012 | -0.153 |
| O8 | 1.845 | 3.004 | 0.149 |
| O9 | -0.152 | 2.304 | -0.859 |
| H10 | -1.248 | -2.846 | -1.164 |
| H11 | -2.596 | -2.974 | -0.004 |
| H12 | -0.926 | -2.856 | 0.603 |
| H13 | 2.035 | 0.564 | 1.160 |
| H14 | 1.857 | 0.064 | -0.525 |
| H15 | 1.558 | 3.851 | -0.201 |
| H16 | -0.696 | 1.530 | -1.030 |

1010 meV higher:
| atom | x (Å) | y (Å) | z (Å) |
| --- | --- | --- | --- |
| C1 | -1.612 | -2.549 | -0.182 |
| O2 | -1.835 | -1.146 | -0.136 |
| O3 | -0.580 | -0.515 | -0.450 |
| C4 | 0.167 | -0.289 | 0.695 |
| O5 | -0.139 | -0.696 | 1.774 |
| C6 | 1.350 | 0.541 | 0.318 |
| B7 | 1.075 | 2.131 | -0.116 |
| O8 | 1.845 | 3.004 | 0.149 |
| O9 | -0.152 | 2.304 | -0.859 |
| H10 | -1.248 | -2.846 | -1.164 |
| H11 | -2.596 | -2.974 | -0.004 |
| H12 | -0.926 | -2.856 | 0.603 |
| H13 | 2.035 | 0.564 | 1.160 |
| H14 | 1.857 | 0.064 | -0.525 |
| H15 | 1.558 | 3.851 | -0.201 |
| H16 | -0.696 | 1.530 | -1.030 |

## COCC[C@H]([SiH3])Br

6290 meV higher:
| atom | x (Å) | y (Å) | z (Å) |
| --- | --- | --- | --- |
| C1 | -0.570 | 2.201 | 0.138 |
| O2 | -0.407 | 0.976 | 0.337 |
| C3 | -1.037 | 0.413 | -0.657 |
| C4 | -0.911 | -1.150 | -0.455 |
| C5 | 0.339 | -1.511 | -0.176 |
| Si6 | 1.556 | -0.870 | 0.995 |
| Br7 | 1.307 | -1.632 | -2.116 |
| H8 | 0.459 | 2.494 | -0.646 |
| H9 | -0.023 | 2.842 | 1.190 |
| H10 | -1.497 | 2.780 | -0.091 |
| H11 | -0.517 | 0.523 | -1.574 |
| H12 | -2.218 | 0.737 | -0.971 |
| H13 | -1.497 | -1.819 | -1.117 |
| H14 | -1.488 | -1.417 | 0.670 |
| H15 | 0.341 | -2.831 | 0.033 |
| H16 | 2.186 | 0.757 | 0.547 |
| H17 | 0.875 | -0.517 | 2.260 |
| H18 | 2.661 | -1.556 | 1.261 |

Relaxed:
| atom | x (Å) | y (Å) | z (Å) |
| --- | --- | --- | --- |
| C1 | -0.397 | 2.351 | 0.252 |
| O2 | -0.600 | 0.972 | 0.468 |
| C3 | -1.051 | 0.310 | -0.697 |
| C4 | -0.974 | -1.172 | -0.421 |
| C5 | 0.445 | -1.679 | -0.205 |
| Si6 | 1.568 | -0.781 | 1.024 |
| Br7 | 1.422 | -1.691 | -1.918 |
| H8 | 0.359 | 2.517 | -0.520 |
| H9 | -0.058 | 2.781 | 1.189 |
| H10 | -1.327 | 2.838 | -0.054 |
| H11 | -0.414 | 0.574 | -1.549 |
| H12 | -2.077 | 0.611 | -0.930 |
| H13 | -1.446 | -1.722 | -1.236 |
| H14 | -1.540 | -1.380 | 0.492 |
| H15 | 0.416 | -2.733 | 0.065 |
| H16 | 2.072 | 0.496 | 0.495 |
| H17 | 0.881 | -0.609 | 2.318 |
| H18 | 2.722 | -1.684 | 1.227 |

## CC(=O)[C@H](O)C=O

Relaxed:
| atom | x (Å) | y (Å) | z (Å) |
| --- | --- | --- | --- |
| C1 | -0.870 | -0.190 | -1.488 |
| C2 | -0.826 | 0.206 | -0.048 |
| O3 | -1.655 | 0.909 | 0.486 |
| C4 | 0.317 | -0.330 | 0.819 |
| O5 | 0.101 | -0.017 | 2.158 |
| C6 | 1.643 | 0.265 | 0.355 |
| O7 | 2.191 | -0.037 | -0.674 |
| H8 | -1.597 | 0.417 | -2.016 |
| H9 | -1.162 | -1.240 | -1.547 |
| H10 | 0.118 | -0.108 | -1.940 |
| H11 | 0.378 | -1.413 | 0.667 |
| H12 | -0.697 | 0.533 | 2.171 |
| H13 | 2.060 | 1.004 | 1.059 |

257 meV higher:
| atom | x (Å) | y (Å) | z (Å) |
| --- | --- | --- | --- |
| C1 | -0.874 | -0.197 | -1.476 |
| C2 | -0.817 | 0.174 | -0.054 |
| O3 | -1.638 | 0.918 | 0.478 |
| C4 | 0.302 | -0.282 | 0.838 |
| O5 | 0.129 | -0.049 | 2.166 |
| C6 | 1.660 | 0.285 | 0.340 |
| O7 | 2.197 | -0.036 | -0.659 |
| H8 | -1.598 | 0.381 | -2.025 |
| H9 | -1.172 | -1.230 | -1.559 |
| H10 | 0.090 | -0.123 | -1.904 |
| H11 | 0.375 | -1.420 | 0.672 |
| H12 | -0.684 | 0.519 | 2.168 |
| H13 | 2.064 | 1.000 | 1.032 |